Conformers (computed, gas phase, atoms numbered as in the SMILES, hydrogens last, machine-learned potential, ±0.1 kcal/mol):

[SiH3]CC=C=COc1ccccc1:

conformer: shape, relative energy (kcal/mol)
1: Si1-C2-C3-C4 -98°; C4-C5-O6-C7 -1°; C5-O6-C7-C8 69°, 0.00
2: Si1-C2-C3-C4 -103°; C4-C5-O6-C7 143°; C5-O6-C7-C8 -23°, 0.99
3: Si1-C2-C3-C4 -103°; C4-C5-O6-C7 144°; C5-O6-C7-C8 -23°, 1.02

BrC=C=CC1CCC1:

1: C3-C4-C5-C6 -108°, 0.00
2: C3-C4-C5-C6 -107°, 0.22
3: C3-C4-C5-C6 5°, 0.44
4: C3-C4-C5-C6 -131°, 1.34
5: C3-C4-C5-C6 -71°, 3.19

C#CC=C=CC#CC:

1: differs in other angles, 0.00
2: differs in other angles, 0.00

C#CC=C=CC(N)=O:

1: C4-C5-C6-N7 -2°; C5-C6-N7-H12 -174°, 0.00
2: C4-C5-C6-N7 176°; C5-C6-N7-H12 -13°, 2.28

C#CC=C=CCO:

1: C4-C5-C6-O7 -119°; C5-C6-O7-H13 60°, 0.00
2: C4-C5-C6-O7 4°; C5-C6-O7-H13 -49°, 0.37
3: C4-C5-C6-O7 -127°; C5-C6-O7-H13 -173°, 1.36
4: C4-C5-C6-O7 -115°; C5-C6-O7-H13 -66°, 1.52

C#CC=C=CO:

1: C4-C5-O6-H10 -1°, 0.00
2: C4-C5-O6-H10 177°, 2.15